## Computed isomers (isolated molecules, 298.15 K, machine-learned potential, ±0.8 kJ/mol)

### C9H16

isomer: relative enthalpy (kJ/mol)
CC[C@@H]1CCC=C[C@H]1C: 0
CC[C@@H]1CCC=C[C@@H]1C: 1

### C5H9NO4S

CS(=O)(=O)[C@@H]1C[C@H](N)OC1=O: 0
CS(=O)(=O)[C@@H]1C[C@@H](N)OC1=O: 4